# Computed geometry (gas phase, Å, at the energy minimum)

17
C6H10S
H -0.6794 1.7184 -2.6061
H 0.3380 -3.4555 1.3611
H 1.2455 -2.5001 -0.8419
C -1.4219 2.2974 0.4964
H -1.5391 0.6172 -1.5216
H 0.4201 0.0086 0.7102
H 2.0046 -2.9607 1.5937
C -0.6545 1.2442 -1.6246
H 0.6968 -1.9158 2.1533
C -0.5838 2.2636 -0.5391
H -2.2231 1.5758 0.5901
C 0.9865 -1.9089 0.0297
C 1.0051 -2.5929 1.3590
C 0.6914 -0.6170 -0.1335
S 0.8275 0.1908 -1.6827
H -1.3339 3.0483 1.2679
H 0.2202 2.9865 -0.6118
SMILES: C=CCS/C=C/C

17
C6H10S
C 0.4121 -0.4187 -0.5820
S 0.1429 1.2898 -0.2993
C -0.6626 1.2012 1.3292
H -3.2262 -1.0899 1.8363
H -2.7432 0.9906 0.6565
H 0.0063 0.7101 2.0343
H 1.3821 -1.9809 -1.5260
C -1.9874 0.5204 1.2743
C 2.3406 -0.0931 -2.1702
H 2.0877 -0.0747 -3.2316
H 2.3699 0.9354 -1.8141
H -0.7694 2.2445 1.6267
H 3.3405 -0.5179 -2.0845
H -1.5084 -1.1093 2.5202
H -0.2805 -1.0809 -0.0775
C 1.3513 -0.9052 -1.3998
C -2.2556 -0.6214 1.9074
SMILES: C=CCS/C=C\C